Conformers, computed (gas phase, atoms numbered as in the SMILES, hydrogens last, machine-learned potential, ±0.1 kcal/mol):

**C[C@H](NO)O[C@H]1N[C@@](F)(C#N)C[C@H]1COC(F)(F)F**

conformer: shape | relative energy (kcal/mol)
1: C1-C2-N3-O4 170°; C2-N3-O4-H25 -127°; C1-C2-O5-C6 -177°; C2-O5-C6-N7 55°; C12-C13-C14-O15 -176° | 0.00
2: C1-C2-N3-O4 -176°; C2-N3-O4-H25 -129°; C1-C2-O5-C6 -144°; C2-O5-C6-N7 98°; C12-C13-C14-O15 -67° | 1.33
3: C1-C2-N3-O4 62°; C2-N3-O4-H25 128°; C1-C2-O5-C6 -165°; C2-O5-C6-N7 84°; C12-C13-C14-O15 179° | 2.12
4: C1-C2-N3-O4 71°; C2-N3-O4-H25 -130°; C1-C2-O5-C6 51°; C2-O5-C6-N7 73°; C12-C13-C14-O15 -67° | 3.03
5: C1-C2-N3-O4 -177°; C2-N3-O4-H25 -126°; C1-C2-O5-C6 75°; C2-O5-C6-N7 95°; C12-C13-C14-O15 -67°; hydrogen bond N7-H···O4 2.05 Å | 3.11

**C[C@H](NO)O[C@H]1N[C@@](F)(C#N)C[C@@H]1COC(F)(F)F**

1: C1-C2-N3-O4 155°; C2-N3-O4-H25 121°; C1-C2-O5-C6 49°; C2-O5-C6-N7 71°; C12-C13-C14-O15 -179°; hydrogen bond O4-H···N11 2.17 Å | 0.00
2: C1-C2-N3-O4 -57°; C2-N3-O4-H25 127°; C1-C2-O5-C6 50°; C2-O5-C6-N7 80°; C12-C13-C14-O15 -174°; hydrogen bond N7-H···O4 1.94 Å | 1.54
3: C1-C2-N3-O4 -176°; C2-N3-O4-H25 -125°; C1-C2-O5-C6 75°; C2-O5-C6-N7 97°; C12-C13-C14-O15 -179°; hydrogen bond N7-H···O4 2.06 Å | 2.59
4: C1-C2-N3-O4 62°; C2-N3-O4-H25 127°; C1-C2-O5-C6 -168°; C2-O5-C6-N7 65°; C12-C13-C14-O15 177° | 3.02
5: C1-C2-N3-O4 69°; C2-N3-O4-H25 -125°; C1-C2-O5-C6 57°; C2-O5-C6-N7 84°; C12-C13-C14-O15 -57° | 4.76

**C[C@H](NO)O[C@@H]1N[C@](F)(C#N)C[C@H]1COC(F)(F)F**

1: C1-C2-N3-O4 162°; C2-N3-O4-H25 126°; C1-C2-O5-C6 -128°; C2-O5-C6-N7 -77°; C12-C13-C14-O15 179°; hydrogen bond N7-H···O4 2.20 Å | 0.00
2: C1-C2-N3-O4 64°; C2-N3-O4-H25 124°; C1-C2-O5-C6 -162°; C2-O5-C6-N7 -156°; C12-C13-C14-O15 180° | 2.92
3: C1-C2-N3-O4 60°; C2-N3-O4-H25 128°; C1-C2-O5-C6 -167°; C2-O5-C6-N7 -80°; C12-C13-C14-O15 -99° | 4.07
4: C1-C2-N3-O4 168°; C2-N3-O4-H25 125°; C1-C2-O5-C6 -137°; C2-O5-C6-N7 -161°; C12-C13-C14-O15 177° | 4.30
5: C1-C2-N3-O4 167°; C2-N3-O4-H25 127°; C1-C2-O5-C6 -138°; C2-O5-C6-N7 -165°; C12-C13-C14-O15 -69° | 4.32